Vibrations (computed, isolated molecules, harmonic)

**C#Cc1oc(C(=O)O)cc1S(C)(=O)=O, C8H6O5S**

Frequencies (harmonic, cm-1): 31, 58, 81, 94, 108, 146, 193, 207, 228, 266, 312, 318, 378, 392, 426, 491, 510, 551, 561, 612, 632, 635, 642, 696, 709, 726, 780, 789, 884, 972, 977, 979, 1090, 1110, 1160, 1192, 1264, 1275, 1354, 1385, 1396, 1411, 1460, 1462, 1544, 1604, 1821, 2182, 3057, 3163, 3175, 3284, 3458, 3780
Zero-point energy: 3.596 eV
Entropy at 298.15 K (vibrations below 60 cm^-1 counted as 60): 485.5 J/(mol K)
Rotational constants (GHz): 1.054, 0.416, 0.319

**C=C[C@@H]1CC(=O)OC1=O, C6H6O3**

Frequencies (harmonic, cm-1): 71, 103, 140, 196, 289, 410, 464, 526, 582, 608, 631, 640, 747, 832, 900, 947, 966, 1008, 1022, 1029, 1106, 1146, 1209, 1257, 1261, 1304, 1329, 1364, 1460, 1474, 1696, 1850, 1919, 3022, 3074, 3152, 3155, 3181, 3247
Zero-point energy: 3.057 eV
Entropy at 298.15 K (vibrations below 60 cm^-1 counted as 60): 371.0 J/(mol K)
Rotational constants (GHz): 2.656, 1.405, 0.963

**C[C@@H]1S[C@@H](OCC[Si](C)(C)CBr)CCN1[Si](C)(C)C, C13H30BrNOSSi2**

Frequencies (harmonic, cm-1): 10, 19, 24, 30, 40, 62, 77, 85, 100, 134, 137, 144, 149, 153, 159, 166, 173, 190, 198, 201, 208, 211, 212, 221, 233, 241, 244, 265, 272, 306, 319, 365, 375, 406, 456, 459, 514, 571, 583, 612, 617, 648, 652, 674, 680, 687, 690, 696, 704, 718, 730, 751, 764, 775, 789, 830, 844, 859, 863, 867, 869, 891, 926, 972, 987, 990, 1028, 1037, 1066, 1076, 1080, 1112, 1152, 1155, 1160, 1199, 1216, 1225, 1231, 1283, 1284, 1287, 1288, 1289, 1295, 1301, 1310, 1316, 1344, 1381, 1387, 1405, 1415, 1430, 1433, 1447, 1457, 1458, 1460, 1462, 1463, 1468, 1470, 1472, 1472, 1478, 1481, 1490, 1501, 1517, 1530, 2984, 2991, 3014, 3020, 3027, 3027, 3028, 3028, 3032, 3033, 3044, 3051, 3075, 3078, 3078, 3098, 3098, 3102, 3106, 3108, 3109, 3112, 3114, 3115, 3116, 3119, 3122, 3129, 3137, 3141
Zero-point energy: 11.273 eV
Entropy at 298.15 K (vibrations below 60 cm^-1 counted as 60): 748.5 J/(mol K)
Rotational constants (GHz): 0.574, 0.071, 0.068